**Conformers (calculated, isolated molecules, atoms numbered as in the SMILES, hydrogens last, ±0.1 kcal/mol)**

N#Cc1ccc(C/C=C/[SiH3])cc1

| conformer | shape | energy above the lowest (kcal/mol) |
| --- | --- | --- |
| 1 | C5-C6-C7-C8 -90°; C6-C7-C8-C9 -1° | 0.00 |
| 2 | C5-C6-C7-C8 -108°; C6-C7-C8-C9 -119° | 0.32 |
| 3 | C5-C6-C7-C8 -76°; C6-C7-C8-C9 117° | 0.37 |
| 4 | C5-C6-C7-C8 -89°; C6-C7-C8-C9 -1° | 1.55 |

C=C(/C=C/[N+](=O)[O-])SC

| conformer | shape | energy above the lowest (kcal/mol) |
| --- | --- | --- |
| 1 | C1-C2-C3-C4 -169°; C3-C4-N5-O6 -180°; C1-C2-S8-C9 -114° | 0.00 |
| 2 | C1-C2-C3-C4 46°; C3-C4-N5-O6 -1°; C1-C2-S8-C9 -137° | 1.67 |
| 3 | C1-C2-C3-C4 -39°; C3-C4-N5-O6 2°; C1-C2-S8-C9 -138° | 3.26 |